Calculated enthalpies of isomers of C12H10ClF3 (gas phase, 298.15 K, machine-learned potential, ±0.3 kcal/mol):

isomer: ΔH relative to the lowest isomer listed (kcal/mol)
FC(F)(F)c1ccc(/C=C\[C@@H]2C[C@@H]2Cl)cc1: 1.9
FC(F)(F)c1ccc(/C=C\[C@@H]2C[C@H]2Cl)cc1: 0.9
FC(F)(F)c1ccc(/C=C/[C@@H]2C[C@H]2Cl)cc1: 0.5
FC(F)(F)c1ccc(/C=C/[C@@H]2C[C@@H]2Cl)cc1: 0.0